Heats of reaction, computed (gas phase, 298.15 K, ±2 kJ/mol)

reaction: type; ΔH (kJ/mol); ΔG (kJ/mol)
- O=C(O)NBr + water (O) = NBr + O=C(O)O: hydrolysis of the C(=O)-N bond; -3; -5
- O=C(O)NBr + methanol (CO) = COC(=O)NBr + water (O): esterification with methanol; -21; -17
- O=C(O)NBr + methylamine (CN) = CNC(=O)NBr + water (O): condensation of the acid with methylamine; -36; -35